Computed conformers (gas phase, atoms numbered as in the SMILES, hydrogens last, from a machine-learned potential, ±0.4 kJ/mol)

**CB(C)C[SiH3]**

{"conformer": "1", "shape": "C1-B2-C4-Si5 94°", "delta_e_kj_per_mol": 0.0}
{"conformer": "2", "shape": "C1-B2-C4-Si5 0°", "delta_e_kj_per_mol": 16.5}
{"conformer": "3", "shape": "C1-B2-C4-Si5 -180°", "delta_e_kj_per_mol": 18.8}

**CCO[C@@]1(NO)[C@@H]2CCCS[C@@H]2N(C(=O)c2nn[nH]n2)[C@@H]1N**

{"conformer": "1", "shape": "C1-C2-O3-C4 164°; C2-O3-C4-N5 -76°; O3-C4-N5-O6 -48°; C4-N5-O6-H29 39°; C12-N13-C14-O15 -6°; C4 on C7 equatorial; N13 on C12 axial; hydrogen bond O6-H···O3 2.08 Å", "delta_e_kj_per_mol": 0.0}
{"conformer": "2", "shape": "C1-C2-O3-C4 -179°; C2-O3-C4-N5 60°; O3-C4-N5-O6 44°; C4-N5-O6-H29 -34°; C12-N13-C14-O15 -5°; C4 on C7 axial; N13 on C12 equatorial; hydrogen bond O6-H···O3 2.08 Å; hydrogen bond N22-H···N17 2.27 Å", "delta_e_kj_per_mol": 0.4}
{"conformer": "3", "shape": "C1-C2-O3-C4 172°; C2-O3-C4-N5 54°; O3-C4-N5-O6 -73°; C4-N5-O6-H29 -86°; C12-N13-C14-O15 -8°; C4 on C7 equatorial; N13 on C12 axial; hydrogen bond O6-H···N22 2.13 Å; hydrogen bond N22-H···N20 2.25 Å", "delta_e_kj_per_mol": 5.8}
{"conformer": "4", "shape": "C1-C2-O3-C4 -175°; C2-O3-C4-N5 60°; O3-C4-N5-O6 53°; C4-N5-O6-H29 -113°; C12-N13-C14-O15 171°; C4 on C7 axial; N13 on C12 equatorial; hydrogen bond N22-H···O15 2.21 Å", "delta_e_kj_per_mol": 7.7}
{"conformer": "5", "shape": "C1-C2-O3-C4 -171°; C2-O3-C4-N5 59°; O3-C4-N5-O6 48°; C4-N5-O6-H29 -116°; C12-N13-C14-O15 168°; hydrogen bond N22-H···O15 2.20 Å", "delta_e_kj_per_mol": 15.6}

**CCO[C@@]1(NO)[C@H]2CCCS[C@@H]2N(C(=O)c2nn[nH]n2)[C@@H]1N**

{"conformer": "1", "shape": "C1-C2-O3-C4 155°; C2-O3-C4-N5 53°; O3-C4-N5-O6 165°; C4-N5-O6-H29 90°; C12-N13-C14-O15 180°; C4 on C7 equatorial; N13 on C12 equatorial; hydrogen bond O6-H···N22 2.19 Å", "delta_e_kj_per_mol": 0.0}
{"conformer": "2", "shape": "C1-C2-O3-C4 -155°; C2-O3-C4-N5 61°; O3-C4-N5-O6 68°; C4-N5-O6-H29 -114°; C12-N13-C14-O15 -179°; C4 on C7 equatorial; N13 on C12 equatorial", "delta_e_kj_per_mol": 4.6}
{"conformer": "3", "shape": "C1-C2-O3-C4 68°; C2-O3-C4-N5 29°; O3-C4-N5-O6 82°; C4-N5-O6-H29 -124°; C12-N13-C14-O15 180°; C4 on C7 equatorial; N13 on C12 equatorial; hydrogen bond N5-H···N22 2.16 Å", "delta_e_kj_per_mol": 9.7}
{"conformer": "4", "shape": "C1-C2-O3-C4 -156°; C2-O3-C4-N5 63°; O3-C4-N5-O6 80°; C4-N5-O6-H29 -116°; C12-N13-C14-O15 -176°; hydrogen bond N5-H···N22 2.19 Å", "delta_e_kj_per_mol": 12.0}
{"conformer": "5", "shape": "C1-C2-O3-C4 79°; C2-O3-C4-N5 41°; O3-C4-N5-O6 -75°; C4-N5-O6-H29 -86°; C12-N13-C14-O15 -7°; hydrogen bond O6-H···N22 2.13 Å; hydrogen bond N22-H···N17 2.26 Å", "delta_e_kj_per_mol": 14.5}